Relaxed molecules: calculated positions (Å); atoms in the order of the SMILES, hydrogens last

atom x y z
C1 1.274 0.572 2.016
N2 0.111 0.077 1.293
C3 -0.253 -1.255 1.752
C4 0.365 0.073 -0.113
N5 0.179 1.332 -0.835
C6 -0.779 0.218 -1.028
C7 -0.751 -0.339 -2.420
O8 -1.224 0.613 -3.353
H9 1.039 0.639 3.076
H10 1.534 1.564 1.653
H11 2.149 -0.082 1.894
H12 0.552 -1.986 1.592
H13 -1.141 -1.592 1.221
H14 -0.476 -1.219 2.817
H15 1.233 -0.498 -0.447
H16 -0.231 1.991 -0.181
H17 -1.750 0.336 -0.565
H18 -1.401 -1.208 -2.505
H19 0.270 -0.647 -2.665
H20 -0.702 1.408 -3.204

Bonds of each atom but hydrogen, with their lengths:
C1: N2 1.456, H9 1.088, H10 1.088, H11 1.099
N2: C1 1.456, C3 1.455, C4 1.429
C3: N2 1.455, H12 1.099, H13 1.088, H14 1.089
C4: N2 1.429, N5 1.463, C6 1.472, H15 1.091
N5: C4 1.463, C6 1.482, H16 1.015
C6: C4 1.472, N5 1.482, C7 1.500, H17 1.082
C7: C6 1.500, O8 1.414, H18 1.089, H19 1.094
O8: C7 1.414, H20 0.963

SMILES: CN(C)[C@@H]1N[C@H]1CO

---

atom x y z
C1 0.033 2.382 0.852
C2 -0.947 1.541 0.526
C3 -1.139 0.194 1.148
C4 -1.112 -0.937 0.108
C5 0.151 -0.944 -0.691
C6 1.473 -1.219 -0.035
F7 1.278 -1.725 1.241
N8 0.067 -0.665 -1.934
O9 1.348 -0.667 -2.525
H10 0.137 3.344 0.371
H11 0.754 2.127 1.618
H12 -1.650 1.821 -0.253
H13 -0.370 0.025 1.901
H14 -2.106 0.155 1.656
H15 -1.225 -1.894 0.619
H16 -1.938 -0.823 -0.593
H17 2.040 -1.948 -0.610
H18 2.056 -0.301 0.043
H19 1.149 -0.467 -3.441

Bonds of each atom but hydrogen, with their lengths:
C1: C2 1.332, H10 1.081, H11 1.082
C2: C1 1.332, C3 1.496, H12 1.086
C3: C2 1.496, C4 1.537, H13 1.089, H14 1.093
C4: C3 1.537, C5 1.495, H15 1.091, H16 1.089
C5: C4 1.495, C6 1.501, N8 1.277
C6: C5 1.501, F7 1.386, H17 1.088, H18 1.090
F7: C6 1.386
N8: C5 1.277, O9 1.411
O9: N8 1.411, H19 0.958

Double bonds: C1=C2, C5=N8

SMILES: C=CCC/C(CF)=N/O

---

atom x y z
C1 2.880 -1.165 2.892
C2 2.235 -0.225 2.501
C3 1.408 0.883 2.028
C4 -0.066 0.484 1.950
S5 -1.138 1.809 1.367
C6 -0.639 1.895 -0.378
C7 -0.764 0.584 -1.096
C8 -2.019 0.017 -1.328
C9 -2.132 -1.205 -1.975
C10 -0.989 -1.885 -2.393
C11 0.263 -1.332 -2.161
C12 0.373 -0.103 -1.516
H13 3.460 -1.986 3.236
H14 1.518 1.740 2.692
H15 1.761 1.195 1.045
H16 -0.193 -0.389 1.310
H17 -0.436 0.226 2.942
H18 0.376 2.281 -0.456
H19 -1.309 2.641 -0.805
H20 -2.904 0.536 -0.987
H21 -3.110 -1.631 -2.153
H22 -1.079 -2.838 -2.894
H23 1.154 -1.854 -2.479
H24 1.352 0.326 -1.340

Bonds of each atom but hydrogen, with their lengths:
C1: C2 1.205, H13 1.062
C2: C1 1.205, C3 1.461
C3: C2 1.461, C4 1.529, H14 1.090, H15 1.090
C4: C3 1.529, S5 1.801, H16 1.090, H17 1.090
S5: C4 1.801, C6 1.817
C6: S5 1.817, C7 1.500, H18 1.089, H19 1.090
C7: C6 1.500, C8 1.397, C12 1.393
C8: C7 1.397, C9 1.387, H20 1.081
C9: C8 1.387, C10 1.394, H21 1.082
C10: C9 1.394, C11 1.388, H22 1.080
C11: C10 1.388, C12 1.392, H23 1.081
C12: C7 1.393, C11 1.392, H24 1.083

Triple bond: C1#C2
Aromatic bonds: C7:C8, C7:C12, C8:C9, C9:C10, C10:C11, C11:C12

SMILES: C#CCCSCc1ccccc1